Bond dissociation enthalpy by substituent (computed, isolated molecules, 298.15 K, machine-learned potential, ±0.5 kcal/mol)

substituent: molecule; product; bond dissociation enthalpy (kcal/mol)
methylthio: CSCNC(=O)CP(=O)(O)O; [CH2]SC + [NH]C(=O)CP(=O)(O)O; 92.7
dimethylamino: CN(C)CNC(=O)CP(=O)(O)O; [CH2]N(C)C + [NH]C(=O)CP(=O)(O)O; 94.9
chloro: O=C(CP(=O)(O)O)NCCl; [NH]C(=O)CP(=O)(O)O + [CH2]Cl; 97.3
H: CNC(=O)CP(=O)(O)O; [CH3] + [NH]C(=O)CP(=O)(O)O; 98.9
trifluoromethyl: O=C(CP(=O)(O)O)NCC(F)(F)F; [NH]C(=O)CP(=O)(O)O + [CH2]C(F)(F)F; 99.8
methyl: CCNC(=O)CP(=O)(O)O; [CH2]C + [NH]C(=O)CP(=O)(O)O; 100.1
ethyl: CCCNC(=O)CP(=O)(O)O; [CH2]CC + [NH]C(=O)CP(=O)(O)O; 100.9
tert-butyl: CC(C)(C)CNC(=O)CP(=O)(O)O; [CH2]C(C)(C)C + [NH]C(=O)CP(=O)(O)O; 102.3

aminomethyl: CC(=O)CC(=O)N(C)CCN; CC(=O)CC(=O)[N]CCN + [CH3]; 89.1
tert-butyl: CC(=O)CC(=O)N(C)CC(C)(C)C; CC(=O)CC(=O)[N]CC(C)(C)C + [CH3]; 89.6
cyano: CC(=O)CC(=O)N(C)CC#N; CC(=O)CC(=O)[N]CC#N + [CH3]; 90.1
methylthio: CSCN(C)C(=O)CC(C)=O; CSC[N]C(=O)CC(C)=O + [CH3]; 90.3
ethynyl: C#CCN(C)C(=O)CC(C)=O; C#CC[N]C(=O)CC(C)=O + [CH3]; 90.4
carbamoyl: CC(=O)CC(=O)N(C)CC(N)=O; CC(=O)CC(=O)[N]CC(N)=O + [CH3]; 90.5
4-methylphenyl: CC(=O)CC(=O)N(C)Cc1ccc(C)cc1; CC(=O)CC(=O)[N]Cc1ccc(C)cc1 + [CH3]; 91.5
mercapto: CC(=O)CC(=O)N(C)CS; CC(=O)CC(=O)[N]CS + [CH3]; 91.7
methoxy: COCN(C)C(=O)CC(C)=O; COC[N]C(=O)CC(C)=O + [CH3]; 92.5
fluoro: CC(=O)CC(=O)N(C)CF; CC(=O)CC(=O)[N]CF + [CH3]; 93.8
acetamido: CC(=O)CC(=O)N(C)CNC(C)=O; CC(=O)CC(=O)[N]CNC(C)=O + [CH3]; 94.8
chloro: CC(=O)CC(=O)N(C)CCl; CC(=O)CC(=O)[N]CCl + [CH3]; 95.0

methylthio: CSc1cccc(CCS)c1; CSc1cccc(C[CH]S)c1 + [H]; 93.5
ethyl: CCc1cccc(CCS)c1; CCc1cccc(C[CH]S)c1 + [H]; 93.8
hydroxy: Oc1cccc(CCS)c1; Oc1cccc(C[CH]S)c1 + [H]; 93.9
amino: Nc1cccc(CCS)c1; Nc1cccc(C[CH]S)c1 + [H]; 93.9
H: SCCc1ccccc1; S[CH]Cc1ccccc1 + [H]; 94.0
chloro: SCCc1cccc(Cl)c1; S[CH]Cc1cccc(Cl)c1 + [H]; 94.0
trifluoromethyl: FC(F)(F)c1cccc(CCS)c1; FC(F)(F)c1cccc(C[CH]S)c1 + [H]; 94.0
cyano: N#Cc1cccc(CCS)c1; N#Cc1cccc(C[CH]S)c1 + [H]; 94.0
methoxycarbonyl: COC(=O)c1cccc(CCS)c1; COC(=O)c1cccc(C[CH]S)c1 + [H]; 94.1
benzyl: SCCc1cccc(Cc2ccccc2)c1; S[CH]Cc1cccc(Cc2ccccc2)c1 + [H]; 94.1
nitro: O=[N+]([O-])c1cccc(CCS)c1; O=[N+]([O-])c1cccc(C[CH]S)c1 + [H]; 94.2
acetoxy: CC(=O)Oc1cccc(CCS)c1; CC(=O)Oc1cccc(C[CH]S)c1 + [H]; 94.7